**Reaction thermochemistry (computed, gas phase, 298.15 K, ±2 kJ/mol)**

| reaction | ΔH (kJ/mol) |
| --- | --- |
| C#Cc1nc(N)oc1[N+](=O)[O-] + O (water) = C#Cc1coc(N)n1 + O[N+](=O)[O-] (nitric acid) | 95.2 |
| C#C (acetylene) + Cc1coc(N)n1 = C#Cc1coc(N)n1 + C (methane) | -20.6 |
| C#Cc1nc(N)oc1Cl + Cl (hydrogen chloride) = C#Cc1coc(N)n1 + ClCl (chlorine) | 105.2 |
| C=Cc1coc(N)n1 = C#Cc1coc(N)n1 + [H][H] (hydrogen) | 185.3 |